## Bonds broken and formed (computed, isolated molecules, 298.15 K, bond dissociation enthalpies in kJ/mol, machine-learned potential, ±2 kJ/mol)

CC(=O)c1cc(C=O)cc(CN)c1 + C -> CC(=O)c1cc(C)cc(C=O)c1 + CN; broken C-C in CC(=O)c1cc(C=O)cc(CN)c1 403.5, C-H in C 438.0; formed C-C in CC(=O)c1cc(C)cc(C=O)c1 435.2, C-H in CN 387.8; ΔH 841.5 - 823.0 = 18.5 kJ/mol

CC(=O)c1cc(F)cc(C2CC2)c1 + [H][H] -> CC(=O)c1cccc(C2CC2)c1 + F; broken C-F in CC(=O)c1cc(F)cc(C2CC2)c1 528.5, H-H in [H][H] 435.4; formed C-H in CC(=O)c1cccc(C2CC2)c1 471.6, F-H in F 570.3; ΔH 963.9 - 1041.9 = -78.0 kJ/mol